## Electron affinities of radicals, computed (isolated molecules, 298.15 K, machine-learned potential, ±2 kJ/mol)

radical	anion	electron affinity (kJ/mol)
COCC(=O)CC[NH]	COCC(=O)CC[NH-]	128.2
CO[CH]C(=O)CC(C)C	CO[CH-]C(=O)CC(C)C	146.7
CO[CH]C(=O)CCN	CO[CH-]C(=O)CCN	148.6
CO[CH]C(=O)CC(F)(F)F	CO[CH-]C(=O)CC(F)(F)F	179.2
COCC(=O)[CH]C(C)C	COCC(=O)[CH-]C(C)C	180.2
COCC(=O)[CH]CN	COCC(=O)[CH-]CN	193.2
CO[CH]C(=O)C[N+](=O)[O-]	CO[CH-]C(=O)C[N+](=O)[O-]	203.9
CO[CH]C(=O)CS(C)(=O)=O	CO[CH-]C(=O)CS(C)(=O)=O	206.3
[CH2]S(=O)(=O)CC(=O)COC	[CH2-]S(=O)(=O)CC(=O)COC	246.3
COCC(=O)[CH]C(F)(F)F	COCC(=O)[CH-]C(F)(F)F	274.7
COCC(=O)[CH]S(C)(=O)=O	COCC(=O)[CH-]S(C)(=O)=O	317.3
COCC(=O)COP([O])(=O)O	COCC(=O)COP(=O)([O-])O	434.8